Calculated geometry (isolated molecules, Å, at the energy minimum):

28
C14H13Cl
H -1.912 -1.739 -0.137
H -3.453 -0.206 0.699
C -2.153 1.677 3.198
C -0.506 0.155 2.316
H 1.279 -2.701 -0.253
C -3.084 1.185 2.294
C -1.435 -0.349 1.404
H -0.131 1.536 3.910
C 2.013 -0.150 -2.363
C 0.042 -0.974 -0.538
H -4.089 1.582 2.278
C 2.142 -1.355 -1.680
H 2.671 0.987 -4.060
C -0.080 0.237 -1.221
H 3.535 -0.544 -3.826
C -1.031 -1.423 0.426
H -0.939 0.869 -1.035
H -0.673 -2.301 0.967
H 0.503 -0.238 2.318
C -2.724 0.176 1.403
Cl 4.395 1.171 -2.482
H 3.013 -1.976 -1.849
C 3.065 0.295 -3.323
C -0.861 1.157 3.208
C 1.166 -1.761 -0.777
H 0.784 1.586 -2.644
H -2.428 2.461 3.890
C 0.892 0.643 -2.124
SMILES: ClCc1ccc(Cc2ccccc2)cc1

29
C7H16N4O2
C -0.711 -0.189 -1.107
C 0.350 0.432 -0.194
H 0.237 2.509 2.290
H -1.843 1.437 -1.530
H -1.155 1.053 0.964
C -0.714 -1.103 -3.348
C 0.699 1.583 1.952
H 1.014 -1.160 2.138
C 1.623 -0.485 2.756
O 1.539 0.361 -0.471
H 1.656 1.804 1.485
N -0.115 -0.315 -2.418
H -1.004 -0.165 3.249
H -0.929 -1.188 -0.719
O -1.832 -1.565 -3.172
H 0.909 -0.673 -4.721
N 0.923 0.741 3.099
H 0.874 -0.122 -2.464
H 2.531 -0.249 2.206
H 1.889 -1.010 3.672
H -2.649 0.021 -1.565
H -0.584 -1.302 -5.458
N -1.953 0.550 -1.052
H -0.059 -0.076 4.741
H -0.798 1.389 4.089
C 0.080 -1.366 -4.601
N -0.149 1.013 0.910
C -0.301 0.456 3.823
H 0.471 -2.381 -4.553
SMILES: CC(=O)N[C@H](N)C(=O)NCN(C)C

24
C9H11NO3
H 0.846 -2.103 0.610
N 3.874 -0.636 0.427
H 1.847 2.059 0.492
C 2.926 -1.576 0.488
H -0.754 -0.773 -1.199
H -0.429 0.940 -1.491
C -2.413 0.554 -0.814
C -0.930 0.234 -0.827
H -2.982 -0.631 -2.497
O -1.049 -0.563 1.360
O -2.826 1.561 -0.272
C -3.333 -0.419 -1.487
H 4.238 1.384 0.383
C 2.124 1.016 0.485
C 1.566 -1.300 0.550
H -4.345 -0.030 -1.508
C 3.460 0.633 0.428
H -0.802 -0.405 2.276
O -0.459 1.660 1.077
H -1.353 1.955 0.840
H -3.303 -1.358 -0.932
H 3.274 -2.601 0.489
C -0.327 0.369 0.575
C 1.150 0.027 0.550
SMILES: CC(=O)CC(O)(O)c1ccncc1

17
C5H10O2
C 0.018 0.043 -0.233
H -0.014 2.499 0.991
O 0.932 2.562 0.826
H 0.490 -1.513 -1.587
H 0.038 0.899 -0.900
H -0.248 -2.050 -0.082
C 0.754 0.162 1.020
O -0.672 0.320 1.007
H 1.094 -0.752 1.499
C 1.506 1.409 1.397
H -1.702 -0.541 -2.322
C -0.290 -1.283 -0.857
H 2.533 1.347 1.039
H -1.882 -2.256 -1.961
C -1.658 -1.284 -1.526
H -2.434 -1.047 -0.800
H 1.534 1.486 2.489
SMILES: CC[C@H]1O[C@@H]1CO

20
C6H10O3S
H 2.121 -1.274 -2.246
H 1.161 -0.757 -3.657
S -0.211 -1.037 -1.774
C 0.012 1.178 1.495
C 0.351 -0.656 -0.078
H 0.210 1.412 -0.646
O -1.236 -2.026 1.176
C 0.674 0.827 0.150
H 1.168 -1.346 0.141
H 0.618 0.832 2.334
O -1.907 0.205 2.695
C -0.805 -0.943 0.870
C 1.330 -0.611 -2.593
H -1.951 0.811 0.711
C -1.276 0.367 1.459
H -2.224 -0.706 2.724
O -1.182 0.027 -2.126
H -0.163 2.244 1.610
H 1.567 0.431 -2.393
H 1.743 1.023 0.148
SMILES: C[S@](=O)[C@H]1CC[C@H](O)C1=O

20
C6H10O3S
O 2.622 1.148 -0.652
H 2.927 -1.297 0.598
H 0.517 2.275 0.194
H -2.160 2.161 -0.116
C -0.167 1.513 0.562
H -0.423 1.767 1.591
O -2.896 -0.583 -0.709
H 3.209 -1.700 -1.118
C -1.440 1.364 -0.283
H -2.707 -1.528 -0.730
H -1.199 1.331 -1.346
C 2.457 -1.472 -0.368
O -0.633 -2.009 0.048
C -1.956 -0.001 0.145
C 0.476 0.121 0.531
H 1.708 -2.260 -0.313
S 1.658 0.049 -0.879
H -2.353 0.083 1.170
H 1.044 -0.144 1.422
C -0.683 -0.818 0.253
SMILES: C[S@](=O)[C@H]1CC[C@@H](O)C1=O